**Reaction enthalpies from bond strengths, calculated (isolated molecules, 298.15 K, bond dissociation enthalpies in kcal/mol, ±0.6 kcal/mol)**

O=C(CCCl)Oc1ccccc1 + chloromethane, CCl -> CCCC(=O)Oc1ccccc1 + chlorine, ClCl; broken C-Cl in O=C(CCCl)Oc1ccccc1 84.1, C-Cl in chloromethane, CCl 83.6; formed C-C in CCCC(=O)Oc1ccccc1 89.8, Cl-Cl in chlorine, ClCl 57.8; ΔH 167.7 - 147.6 = 20.1 kcal/mol